Bond dissociation enthalpies (computed, isolated molecules, 298.15 K, ±0.5 kcal/mol)

BCCC(=O)O:

bond	radicals formed	bond dissociation enthalpy (kcal/mol)
C-C	B[CH2] + [CH2]C(=O)O	76.1
C-H	BC[CH]C(=O)O + hydrogen atom ([H])	89.8
C-H	B[CH]CC(=O)O + hydrogen atom ([H])	90.0
C-C	BC[CH2] + O=[C]O	91.1
C-B	[BH2] + [CH2]CC(=O)O	101.9
B-H	[BH]CCC(=O)O + hydrogen atom ([H])	104.3
C-O	BCC[C]=O + hydroxyl radical ([OH])	108.3
O-H	BCCC([O])=O + hydrogen atom ([H])	109.2

COCC(=O)OCN:

bond	radicals formed	bond dissociation enthalpy (kcal/mol)
C-O	methoxy radical (C[O]) + [CH2]C(=O)OCN	79.3
C-O	methyl radical ([CH3]) + NCOC(=O)C[O]	84.9
C-C	[CH2]OC + NCO[C]=O	86.2
C-H	CO[CH]C(=O)OCN + hydrogen atom ([H])	87.8
C-O	COCC([O])=O + [CH2]N	88.2
C-N	[CH2]OC(=O)COC + amino radical ([NH2])	90.6
C-H	COCC(=O)O[CH]N + hydrogen atom ([H])	96.6
C-H	[CH2]OCC(=O)OCN + hydrogen atom ([H])	97.2
C-O	COC[C]=O + NC[O]	98.2
N-H	COCC(=O)OC[NH] + hydrogen atom ([H])	103.6

CC(=O)NCSCCO:

bond	radicals formed	bond dissociation enthalpy (kcal/mol)
C-S	[CH2]NC(C)=O + OCC[S]	69.0
C-S	CC(=O)NC[S] + [CH2]CO	77.5
C-C	[CH2]SCNC(C)=O + [CH2]O	81.8
C-C	methyl radical ([CH3]) + O=[C]NCSCCO	89.0
C-H	CC(=O)NCSC[CH]O + hydrogen atom ([H])	89.6
C-N	CC([NH])=O + [CH2]SCCO	89.7
C-H	CC(=O)N[CH]SCCO + hydrogen atom ([H])	90.3
C-O	[CH2]CSCNC(C)=O + hydroxyl radical ([OH])	94.4
C-N	acetyl radical (C[C]=O) + [NH]CSCCO	94.4
C-H	CC(=O)NCS[CH]CO + hydrogen atom ([H])	94.7
C-H	[CH2]C(=O)NCSCCO + hydrogen atom ([H])	98.3
O-H	CC(=O)NCSCC[O] + hydrogen atom ([H])	106.6
N-H	CC(=O)[N]CSCCO + hydrogen atom ([H])	108.0

Cc1cocc1CN:

bond	radicals formed	bond dissociation enthalpy (kcal/mol)
C-N	[CH2]c1cocc1C + amino radical ([NH2])	73.8
C-H	Cc1cocc1[CH]N + hydrogen atom ([H])	84.7
C-H	[CH2]c1cocc1CN + hydrogen atom ([H])	90.7
N-H	Cc1cocc1C[NH] + hydrogen atom ([H])	100.7
C-C	Cc1[c]coc1 + [CH2]N	102.5
C-C	methyl radical ([CH3]) + NCc1[c]coc1	110.8
C-H	Cc1co[c]c1CN + hydrogen atom ([H])	119.3
C-H	Cc1[c]occ1CN + hydrogen atom ([H])	119.6

C#Cc1ccc(CO)s1:

bond	radicals formed	bond dissociation enthalpy (kcal/mol)
C-O	C#Cc1ccc([CH2])s1 + hydroxyl radical ([OH])	77.2
C-H	C#Cc1ccc([CH]O)s1 + hydrogen atom ([H])	81.2
C-C	C#Cc1cc[c]s1 + [CH2]O	104.0
O-H	C#Cc1ccc(C[O])s1 + hydrogen atom ([H])	106.1
C-H	C#Cc1c[c]c(CO)s1 + hydrogen atom ([H])	115.7
C-H	C#Cc1[c]cc(CO)s1 + hydrogen atom ([H])	116.5
C-H	[C]#Cc1ccc(CO)s1 + hydrogen atom ([H])	126.3
C-C	[C]#C + OCc1cc[c]s1	144.0

COCC1COCO1:

bond	radicals formed	bond dissociation enthalpy (kcal/mol)
C-O	methyl radical ([CH3]) + [O]CC1COCO1	83.9
C-C	[CH2]OC + [CH]1COCO1	84.3
C-O	methoxy radical (C[O]) + [CH2]C1COCO1	86.7
C-H	COCC1CO[CH]O1 + hydrogen atom ([H])	93.8
C-H	CO[CH]C1COCO1 + hydrogen atom ([H])	95.4
C-H	COC[C]1COCO1 + hydrogen atom ([H])	95.4
C-H	[CH2]OCC1COCO1 + hydrogen atom ([H])	96.6
C-H	COCC1[CH]OCO1 + hydrogen atom ([H])	96.6

N#CCCC(N)C(N)=O:

bond	radicals formed	bond dissociation enthalpy (kcal/mol)
C-C	[CH2]CC#N + N[CH]C(N)=O	75.2
C-C	N#CCC[CH]N + N[C]=O	82.3
C-N	N#CCC[CH]C(N)=O + amino radical ([NH2])	83.0
C-H	N#CCC[C](N)C(N)=O + hydrogen atom ([H])	84.5
C-C	[CH2]C#N + [CH2]C(N)C(N)=O	84.7
C-H	N#C[CH]CC(N)C(N)=O + hydrogen atom ([H])	92.5
C-N	N#CCCC(N)[C]=O + amino radical ([NH2])	100.5
C-H	N#CC[CH]C(N)C(N)=O + hydrogen atom ([H])	100.5
N-H	N#CCCC([NH])C(N)=O + hydrogen atom ([H])	101.2
N-H	N#CCCC(N)C([NH])=O + hydrogen atom ([H])	113.7
C-C	[C]#N + [CH2]CC(N)C(N)=O	121.2